# Reaction enthalpies from bond strengths (calculated, gas phase, 298.15 K, bond dissociation enthalpies in kJ/mol, ±2 kJ/mol)

C=CC(S)OC(C)=O + bromine, BrBr -> C=CC(S)OC(=O)CBr + hydrogen bromide, Br
Broken: C-H in C=CC(S)OC(C)=O 412.4, Br-Br in bromine, BrBr 192.5
Formed: C-Br in C=CC(S)OC(=O)CBr 259.9, H-Br in hydrogen bromide, Br 364.7
ΔH = 604.9 - 624.6 = -19.7 kJ/mol

NC(=O)c1ccncn1 + chloromethane, CCl -> methane, C + NC(=O)c1ccnc(Cl)n1
Broken: H-C in NC(=O)c1ccncn1 457.4, C-Cl in chloromethane, CCl 349.7
Formed: H-C in methane, C 438.0, C-Cl in NC(=O)c1ccnc(Cl)n1 391.6
ΔH = 807.1 - 829.6 = -22.5 kJ/mol

CCC(=O)CCC(=O)F + hydrogen, [H][H] -> O=CF + CCC(=O)CC
Broken: C-C in CCC(=O)CCC(=O)F 409.9, H-H in hydrogen, [H][H] 435.4
Formed: C-H in O=CF 423.3, C-H in CCC(=O)CC 425.3
ΔH = 845.3 - 848.6 = -3.3 kJ/mol

CC(=S)OCC(F)F + hydrogen sulfide, S -> CC(=S)S + OCC(F)F
Broken: C-O in CC(=S)OCC(F)F 397.5, S-H in hydrogen sulfide, S 380.5
Formed: C-S in CC(=S)S 309.9, O-H in OCC(F)F 449.6
ΔH = 778.0 - 759.5 = 18.5 kJ/mol

NCCNC(=O)OCN + chloromethane, CCl -> COC(=O)NCCN + NCCl
Broken: O-C in NCCNC(=O)OCN 361.3, C-Cl in chloromethane, CCl 349.7
Formed: O-C in COC(=O)NCCN 362.8, C-Cl in NCCl 342.8
ΔH = 711.0 - 705.6 = 5.4 kJ/mol